Relaxed molecules, computed positions (Å). Atoms in the order of the SMILES, hydrogens last

C1: at (-1.74, -1.09, 1.54)
C2: at (-1.70, 0.19, 1.18)
O3: at (-0.92, 0.76, 0.21)
C4: at (-0.20, -0.12, -0.65)
C5: at (1.12, -0.56, -0.08)
C6: at (1.57, -0.19, 1.11)
S7: at (3.09, -0.64, 1.84)
C8: at (0.05, 0.57, -1.99)
N9: at (-0.38, 1.85, -2.08)
O10: at (0.60, -0.04, -2.88)
H11: at (-1.11, -1.85, 1.11)
H12: at (-2.43, -1.37, 2.32)
H13: at (-2.31, 0.95, 1.65)
H14: at (-0.83, -0.99, -0.87)
H15: at (1.70, -1.19, -0.75)
H16: at (0.97, 0.44, 1.75)
H17: at (3.55, -1.37, 0.82)
H18: at (-0.83, 2.29, -1.30)
H19: at (-0.21, 2.34, -2.94)

Bonds of each atom but hydrogen, with their lengths:
C1: C2 1.33, H11 1.08, H12 1.08
C2: C1 1.33, O3 1.37, H13 1.08
O3: C2 1.37, C4 1.43
C4: O3 1.43, C5 1.50, C8 1.53, H14 1.10
C5: C4 1.50, C6 1.32, H15 1.09
C6: C5 1.32, S7 1.75, H16 1.08
S7: C6 1.75, H17 1.34
C8: C4 1.53, N9 1.35, O10 1.21
N9: C8 1.35, H18 1.00, H19 1.00
O10: C8 1.21

Double bonds: C1=C2, C5=C6, C8=O10

SMILES: C=CO[C@H](/C=C/S)C(N)=O

F1: at (-3.59, -2.41, 0.51)
C2: at (-2.95, -2.14, -0.70)
C3: at (-1.49, -2.38, -0.56)
C4: at (-0.58, -1.41, -0.74)
C5: at (0.87, -1.60, -0.64)
C6: at (1.79, -0.79, -1.53)
C7: at (1.74, -0.50, -0.06)
C8: at (1.13, 0.77, 0.45)
C9: at (0.30, 0.74, 1.57)
C10: at (-0.26, 1.91, 2.08)
C11: at (0.02, 3.10, 1.44)
F12: at (-0.51, 4.24, 1.92)
C13: at (0.83, 3.17, 0.32)
C14: at (1.38, 1.99, -0.17)
H15: at (-3.15, -1.10, -0.96)
H16: at (-3.40, -2.80, -1.44)
H17: at (-1.17, -3.38, -0.32)
H18: at (-0.93, -0.41, -0.98)
H19: at (1.18, -2.61, -0.41)
H20: at (1.31, -0.09, -2.19)
H21: at (2.66, -1.28, -1.93)
H22: at (2.58, -0.85, 0.52)
H23: at (0.08, -0.21, 2.05)
H24: at (-0.90, 1.90, 2.94)
H25: at (1.03, 4.12, -0.14)
H26: at (2.02, 2.02, -1.04)

Bonds of each atom but hydrogen, with their lengths:
F1: C2 1.40
C2: F1 1.40, C3 1.49, H15 1.09, H16 1.09
C3: C2 1.49, C4 1.34, H17 1.08
C4: C3 1.34, C5 1.47, H18 1.09
C5: C4 1.47, C6 1.51, C7 1.52, H19 1.08
C6: C5 1.51, C7 1.50, H20 1.08, H21 1.08
C7: C5 1.52, C6 1.50, C8 1.50, H22 1.08
C8: C7 1.50, C9 1.39, C14 1.39
C9: C8 1.39, C10 1.39, H23 1.09
C10: C9 1.39, C11 1.38, H24 1.07
C11: C10 1.38, F12 1.35, C13 1.38
F12: C11 1.35
C13: C11 1.38, C14 1.39, H25 1.07
C14: C8 1.39, C13 1.39, H26 1.08

Double bond: C3=C4
Aromatic bonds: C8:C9, C8:C14, C9:C10, C10:C11, C11:C13, C13:C14

SMILES: FC/C=C/[C@H]1C[C@H]1c1ccc(F)cc1